# Conformers, computed (isolated molecules, atoms numbered as in the SMILES, hydrogens last, ±0.1 kcal/mol)

## N#Cc1ccc([C@H](C=O)CC(=O)O)cc1

conformer,shape,relative energy (kcal/mol)
1,C5-C6-C7-C8 50°; C6-C7-C8-O9 -125°; C6-C7-C10-C11 -72°; C7-C10-C11-O12 -19°; C10-C11-O13-H22 178°,0.00
2,C5-C6-C7-C8 -123°; C6-C7-C8-O9 -111°; C6-C7-C10-C11 -172°; C7-C10-C11-O12 14°; C10-C11-O13-H22 -179°,0.09
3,C5-C6-C7-C8 55°; C6-C7-C8-O9 -124°; C6-C7-C10-C11 -59°; C7-C10-C11-O12 128°; C10-C11-O13-H22 -179°,1.51
4,C5-C6-C7-C8 -144°; C6-C7-C8-O9 -156°; C6-C7-C10-C11 68°; C7-C10-C11-O12 6°; C10-C11-O13-H22 -178°,1.75
5,C5-C6-C7-C8 -125°; C6-C7-C8-O9 -118°; C6-C7-C10-C11 -178°; C7-C10-C11-O12 -156°; C10-C11-O13-H22 179°,1.77

## CC(=O)[C@H]1N[C@H]1C(F)F

conformer,shape,relative energy (kcal/mol)
1,C1-C2-C4-N5 170°; N5-C6-C7-F8 156°,0.00
2,C1-C2-C4-N5 -173°; N5-C6-C7-F8 28°,3.67

16
CC(=O)[C@H]1N[C@H]1C(F)F conformer 1, 0.00 kcal/mol
C -1.65 -0.08 1.65
C -1.11 -0.27 0.27
O -1.70 0.10 -0.73
C 0.22 -0.95 0.16
N 0.68 -1.36 -1.17
C 1.33 -0.23 -0.53
C 1.14 1.16 -1.05
F 1.39 2.05 -0.06
F 2.06 1.39 -2.03
H -2.57 0.49 1.62
H -1.83 -1.05 2.11
H -0.91 0.44 2.27
H 0.48 -1.61 0.97
H -0.01 -1.01 -1.84
H 2.34 -0.42 -0.18
H 0.15 1.35 -1.46

16
CC(=O)[C@H]1N[C@H]1C(F)F conformer 2, 3.67 kcal/mol
C 0.70 0.75 -1.98
C 0.79 -0.33 -0.94
O 1.84 -0.81 -0.57
C -0.52 -0.82 -0.38
N -0.50 -1.75 0.75
C -1.01 -0.39 0.96
C -0.30 0.60 1.82
F 1.04 0.38 1.86
F -0.48 1.85 1.31
H 0.26 1.64 -1.53
H 0.04 0.44 -2.79
H 1.69 0.97 -2.37
H -1.28 -1.01 -1.13
H 0.47 -1.79 1.06
H -2.08 -0.34 1.09
H -0.67 0.61 2.84

## CC(=O)[C@H]1CC[C@H](C[C@H]2NC[C@H]3CCC[C@@H]3N2)OC1

conformer,shape,relative energy (kcal/mol)
1,C1-C2-C4-C5 147°; C6-C7-C8-C9 -44°; C7-C8-C9-N10 -171°; hydrogen bond N17-H···O18 2.25 Å,0.00
2,C1-C2-C4-C5 166°; C6-C7-C8-C9 79°; C7-C8-C9-N10 169°,0.80
3,C1-C2-C4-C5 -86°; C6-C7-C8-C9 -173°; C7-C8-C9-N10 -172°,0.86
4,C1-C2-C4-C5 -59°; C6-C7-C8-C9 57°; C7-C8-C9-N10 52°,1.05
5,C1-C2-C4-C5 -39°; C6-C7-C8-C9 57°; C7-C8-C9-N10 63°,1.61

## CC(=O)[C@H]1CC[C@H](C[C@@H]2NC[C@@H]3CCC[C@@H]3N2)OC1

conformer,shape,relative energy (kcal/mol)
1,C1-C2-C4-C5 151°; C6-C7-C8-C9 178°; C7-C8-C9-N10 -67°; C2 on C4 equatorial; C8 on C7 equatorial; C8 on C9 axial; C13 on C12 equatorial; C15 on C16 axial,0.00
2,C1-C2-C4-C5 169°; C6-C7-C8-C9 177°; C7-C8-C9-N10 77°; hydrogen bond N10-H···O18 2.12 Å,0.05
3,C1-C2-C4-C5 -83°; C6-C7-C8-C9 -178°; C7-C8-C9-N10 80°; hydrogen bond N10-H···O18 2.21 Å,0.19
4,C1-C2-C4-C5 155°; C6-C7-C8-C9 59°; C7-C8-C9-N10 174°; C2 on C4 equatorial; C8 on C7 equatorial; C8 on C9 axial; C13 on C12 equatorial; C15 on C16 axial,0.84
5,C1-C2-C4-C5 -79°; C6-C7-C8-C9 58°; C7-C8-C9-N10 -178°,1.08

## C=C[C@H](S)O/C=C/COC

conformer,shape,relative energy (kcal/mol)
1,C1-C2-C3-S4 120°; C2-C3-S4-H15 -42°; C2-C3-O5-C6 -163°; C3-O5-C6-C7 -2°; C6-C7-C8-O9 -116°,0.00
2,C1-C2-C3-S4 -110°; C2-C3-S4-H15 -176°; C2-C3-O5-C6 -162°; C3-O5-C6-C7 1°; C6-C7-C8-O9 -116°,1.05
3,C1-C2-C3-S4 121°; C2-C3-S4-H15 -52°; C2-C3-O5-C6 -167°; C3-O5-C6-C7 173°; C6-C7-C8-O9 0°,1.40
4,C1-C2-C3-S4 115°; C2-C3-S4-H15 -47°; C2-C3-O5-C6 -83°; C3-O5-C6-C7 8°; C6-C7-C8-O9 -117°,1.43
5,C1-C2-C3-S4 -111°; C2-C3-S4-H15 -55°; C2-C3-O5-C6 -170°; C3-O5-C6-C7 -179°; C6-C7-C8-O9 -117°,1.57

## C=C[C@H](S)O/C=C\COC

conformer,shape,relative energy (kcal/mol)
1,C1-C2-C3-S4 120°; C2-C3-S4-H15 -51°; C2-C3-O5-C6 -167°; C3-O5-C6-C7 -160°; C6-C7-C8-O9 114°,0.00
2,C1-C2-C3-S4 122°; C2-C3-S4-H15 -52°; C2-C3-O5-C6 -167°; C3-O5-C6-C7 -172°; C6-C7-C8-O9 -106°,0.23
3,C1-C2-C3-S4 -109°; C2-C3-S4-H15 -180°; C2-C3-O5-C6 -167°; C3-O5-C6-C7 -151°; C6-C7-C8-O9 124°,1.56
4,C1-C2-C3-S4 120°; C2-C3-S4-H15 165°; C2-C3-O5-C6 -165°; C3-O5-C6-C7 -153°; C6-C7-C8-O9 -127°,1.71
5,C1-C2-C3-S4 -110°; C2-C3-S4-H15 -54°; C2-C3-O5-C6 -167°; C3-O5-C6-C7 159°; C6-C7-C8-O9 -132°,1.78